# Vibrations, calculated (isolated molecules, harmonic)

## C[Si](C)(C)[C@@H]1[C@H](NN)CC[C@@]2(C(=O)Oc3nnn[nH]3)CC[C@@H]12, C13H24N6O2Si

Harmonic vibrations (cm^-1): 16, 32, 43, 57, 75, 92, 103, 124, 136, 143, 147, 161, 170, 176, 190, 195, 209, 218, 234, 253, 270, 272, 296, 316, 325, 348, 367, 393, 414, 428, 462, 568, 593, 621, 632, 657, 675, 683, 692, 700, 710, 737, 744, 749, 755, 770, 784, 807, 827, 848, 858, 863, 875, 886, 895, 914, 949, 964, 981, 1001, 1002, 1031, 1041, 1049, 1056, 1084, 1088, 1104, 1113, 1146, 1150, 1163, 1196, 1198, 1221, 1244, 1251, 1256, 1268, 1270, 1276, 1279, 1281, 1287, 1290, 1320, 1332, 1346, 1355, 1368, 1381, 1386, 1409, 1457, 1461, 1464, 1468, 1473, 1479, 1481, 1482, 1484, 1498, 1505, 1517, 1604, 1671, 1798, 2968, 2974, 3019, 3027, 3028, 3044, 3047, 3062, 3070, 3084, 3086, 3098, 3100, 3100, 3101, 3104, 3119, 3127, 3137, 3142, 3442, 3458, 3566, 3655
Zero-point energy: 10.417 eV
Entropy at 298.15 K (vibrations below 60 cm^-1 counted as 60): 665.1 J/(mol K)
Rotational constants (GHz): 0.490, 0.175, 0.158

## C[Si](C)(C)[C@@H]1[C@H](NN)CC[C@]2(C(=O)Oc3nnn[nH]3)CC[C@@H]12, C13H24N6O2Si

Harmonic vibrations (cm^-1): 22, 34, 39, 47, 75, 83, 85, 112, 121, 135, 152, 158, 161, 172, 183, 190, 203, 221, 238, 246, 259, 263, 304, 312, 334, 353, 361, 390, 424, 433, 505, 560, 593, 607, 626, 631, 666, 677, 696, 704, 729, 736, 745, 755, 763, 769, 784, 799, 816, 822, 851, 858, 866, 871, 892, 910, 926, 930, 979, 1001, 1002, 1019, 1034, 1056, 1072, 1083, 1095, 1106, 1124, 1144, 1157, 1162, 1180, 1191, 1199, 1231, 1242, 1249, 1256, 1263, 1272, 1289, 1292, 1300, 1307, 1321, 1335, 1345, 1353, 1362, 1380, 1396, 1430, 1455, 1458, 1459, 1470, 1471, 1475, 1484, 1488, 1490, 1500, 1502, 1509, 1598, 1670, 1793, 2954, 3017, 3022, 3024, 3025, 3026, 3038, 3063, 3069, 3078, 3100, 3104, 3108, 3108, 3109, 3109, 3112, 3116, 3127, 3142, 3449, 3488, 3582, 3666
Zero-point energy: 10.407 eV
Entropy at 298.15 K (vibrations below 60 cm^-1 counted as 60): 672.3 J/(mol K)
Rotational constants (GHz): 0.470, 0.150, 0.138

## C[Si](C)(C)[C@@H]1[C@@H](NO)C[C@]2(S(N)(=O)=O)NCCC[C@H]12, C11H25N3O3SSi

Harmonic vibrations (cm^-1): 30, 52, 69, 79, 99, 116, 135, 144, 146, 153, 157, 167, 177, 186, 196, 206, 225, 232, 252, 265, 286, 299, 306, 323, 342, 375, 396, 425, 449, 465, 506, 522, 535, 577, 588, 633, 644, 670, 680, 698, 704, 714, 757, 772, 803, 808, 822, 859, 862, 869, 882, 900, 910, 920, 928, 948, 973, 1013, 1041, 1050, 1075, 1090, 1100, 1111, 1128, 1146, 1160, 1183, 1191, 1199, 1222, 1252, 1270, 1286, 1288, 1288, 1296, 1299, 1308, 1318, 1338, 1359, 1363, 1371, 1380, 1393, 1396, 1406, 1454, 1459, 1461, 1468, 1471, 1477, 1485, 1488, 1498, 1505, 1516, 1521, 1573, 2960, 3018, 3024, 3026, 3027, 3027, 3039, 3052, 3064, 3076, 3088, 3089, 3094, 3101, 3104, 3108, 3109, 3111, 3121, 3121, 3462, 3523, 3527, 3642, 3842
Zero-point energy: 10.185 eV
Entropy at 298.15 K (vibrations below 60 cm^-1 counted as 60): 639.5 J/(mol K)
Rotational constants (GHz): 0.421, 0.269, 0.226

## C[Si](C)(C)[C@@H]1[C@@H]2C[C@@H]2CC[C@H]1C(F)(F)F, C11H19F3Si

Harmonic vibrations (cm^-1): 37, 47, 62, 105, 129, 144, 150, 161, 167, 178, 196, 207, 218, 238, 282, 287, 311, 358, 382, 403, 498, 532, 561, 583, 624, 638, 677, 681, 698, 701, 744, 759, 764, 782, 804, 839, 846, 857, 867, 876, 922, 943, 961, 977, 1030, 1050, 1083, 1103, 1119, 1136, 1146, 1161, 1186, 1218, 1225, 1239, 1257, 1287, 1289, 1293, 1297, 1334, 1348, 1377, 1389, 1401, 1420, 1434, 1458, 1459, 1461, 1470, 1474, 1477, 1496, 1505, 1515, 3016, 3026, 3026, 3027, 3034, 3042, 3058, 3087, 3101, 3106, 3107, 3108, 3111, 3115, 3119, 3141, 3155, 3166, 3229
Zero-point energy: 7.694 eV
Entropy at 298.15 K (vibrations below 60 cm^-1 counted as 60): 545.4 J/(mol K)
Rotational constants (GHz): 0.717, 0.454, 0.353

## C[Si](C)(C)[C@@H]1[C@H]2C[C@@H]2CC[C@@H]1C(F)(F)F, C11H19F3Si

Harmonic vibrations (cm^-1): 55, 65, 86, 115, 131, 133, 154, 159, 173, 184, 195, 214, 214, 236, 264, 282, 315, 334, 381, 395, 438, 488, 524, 571, 602, 606, 670, 685, 698, 701, 709, 762, 775, 779, 844, 851, 862, 863, 869, 884, 892, 918, 954, 995, 1015, 1065, 1077, 1087, 1115, 1136, 1168, 1173, 1198, 1215, 1222, 1255, 1280, 1286, 1290, 1295, 1296, 1311, 1316, 1337, 1357, 1413, 1421, 1456, 1459, 1461, 1462, 1473, 1473, 1480, 1489, 1507, 1510, 3018, 3025, 3030, 3032, 3045, 3048, 3059, 3090, 3096, 3105, 3105, 3108, 3112, 3114, 3123, 3126, 3132, 3140, 3223
Zero-point energy: 7.678 eV
Entropy at 298.15 K (vibrations below 60 cm^-1 counted as 60): 544.2 J/(mol K)
Rotational constants (GHz): 0.586, 0.561, 0.352